**Computed electron affinities of radicals (gas phase, 298.15 K, ±0.5 kcal/mol)**

{"radical": "[C]#Cc1nnno1", "anion": "[C-]#Cc1nnno1", "electron_affinity_kcal_per_mol": 101.5}
{"radical": "[C]#Cc1nnncc1[N+](=O)[O-]", "anion": "[C-]#Cc1nnncc1[N+](=O)[O-]", "electron_affinity_kcal_per_mol": 102.2}
{"radical": "[C]#Cc1nnnn1CO", "anion": "[C-]#Cc1nnnn1CO", "electron_affinity_kcal_per_mol": 103.2}